**Bonds broken and formed (computed, isolated molecules, 298.15 K, bond dissociation enthalpies in kJ/mol, from a machine-learned potential, ±1.8 kJ/mol)**

CO[SiH2]CC(=O)O + [H][H] → CO + O=C(O)C[SiH3]; broken O-Si in CO[SiH2]CC(=O)O 486.6, H-H in [H][H] 435.4; formed O-H in CO 438.1, Si-H in O=C(O)C[SiH3] 386.0; ΔH 922.0 - 824.1 = 97.9 kJ/mol